Reaction enthalpies from bond strengths (computed, gas phase, 298.15 K, bond dissociation enthalpies in kJ/mol, machine-learned potential, ±2 kJ/mol):

CC(=O)OCSCN + methane (C) → ethylamine (CCN) + CC(=O)OCS; broken C-S in CC(=O)OCSCN 288.8, C-H in methane (C) 438.0; formed C-C in ethylamine (CCN) 345.1, S-H in CC(=O)OCS 367.6; ΔH 726.8 - 712.7 = 14.1 kJ/mol